**Enthalpies of homolysis (computed, gas phase, 298.15 K, ±2 kJ/mol)**

**Nc1cccc(C(=O)CCl)c1**

| bond | radicals formed | enthalpy of homolysis (kJ/mol) |
| --- | --- | --- |
| C-Cl | [CH2]C(=O)c1cccc(N)c1 + [Cl] (chlorine atom) | 315.7 |
| C-C | Nc1cccc([C]=O)c1 + [CH2]Cl | 332.2 |
| C-H | Nc1cccc(C(=O)[CH]Cl)c1 + [H] (hydrogen atom) | 376.7 |
| N-H | [NH]c1cccc(C(=O)CCl)c1 + [H] (hydrogen atom) | 385.4 |
| C-C | Nc1c[c]ccc1 + O=[C]CCl | 408.7 |
| C-N | [NH2] (amino radical) + O=C(CCl)c1c[c]ccc1 | 438.5 |
| C-H | Nc1[c]c(C(=O)CCl)ccc1 + [H] (hydrogen atom) | 472.1 |
| C-H | Nc1cc[c]c(C(=O)CCl)c1 + [H] (hydrogen atom) | 472.2 |
| C-H | Nc1c[c]cc(C(=O)CCl)c1 + [H] (hydrogen atom) | 472.3 |
| C-H | Nc1[c]ccc(C(=O)CCl)c1 + [H] (hydrogen atom) | 474.2 |

**O=C(CCO)c1cccc(C2CC2)c1**

| bond | radicals formed | enthalpy of homolysis (kJ/mol) |
| --- | --- | --- |
| C-C | [CH2]C(=O)c1cccc(C2CC2)c1 + [CH2]O | 349.3 |
| C-C | O=[C]c1cccc(C2CC2)c1 + [CH2]CO | 362.5 |
| C-H | O=C([CH]CO)c1cccc(C2CC2)c1 + [H] (hydrogen atom) | 393.4 |
| C-H | O=C(C[CH]O)c1cccc(C2CC2)c1 + [H] (hydrogen atom) | 401.8 |
| C-O | [CH2]CC(=O)c1cccc(C2CC2)c1 + [OH] (hydroxyl radical) | 403.7 |
| C-H | O=C(CCO)c1cccc([C]2CC2)c1 + [H] (hydrogen atom) | 409.4 |
| C-C | O=[C]CCO + [c]1cccc(C2CC2)c1 | 415.8 |
| O-H | [O]CCC(=O)c1cccc(C2CC2)c1 + [H] (hydrogen atom) | 451.4 |
| C-H | O=C(CCO)c1cccc(C2[CH]C2)c1 + [H] (hydrogen atom) | 453.3 |
| C-H | O=C(CCO)c1cc[c]c(C2CC2)c1 + [H] (hydrogen atom) | 469.5 |
| C-H | O=C(CCO)c1[c]ccc(C2CC2)c1 + [H] (hydrogen atom) | 469.9 |
| C-H | O=C(CCO)c1c[c]cc(C2CC2)c1 + [H] (hydrogen atom) | 471.9 |
| C-C | O=C(CCO)c1c[c]ccc1 + [CH]1CC1 | 472.8 |
| C-H | O=C(CCO)c1[c]c(C2CC2)ccc1 + [H] (hydrogen atom) | 473.3 |